## Computed reaction enthalpies from bond strengths (isolated molecules, 298.15 K, bond dissociation enthalpies in kcal/mol, from a machine-learned potential, ±0.5 kcal/mol)

C#CC(C)(C)CS + hydrogen ([H][H]) -> hydrogen sulfide (S) + tert-butylacetylene (C#CC(C)(C)C); broken S-C in C#CC(C)(C)CS 76.6, H-H in hydrogen ([H][H]) 104.1; formed S-H in hydrogen sulfide (S) 90.9, C-H in tert-butylacetylene (C#CC(C)(C)C) 103.2; ΔH 180.7 - 194.1 = -13.4 kcal/mol

C#CCC(C)(C)C(C)=O + hydrogen bromide (Br) -> CC(=O)C(C)(C)Br + propyne (C#CC); broken C-C in C#CCC(C)(C)C(C)=O 67.1, Br-H in hydrogen bromide (Br) 87.2; formed C-Br in CC(=O)C(C)(C)Br 59.9, C-H in propyne (C#CC) 91.5; ΔH 154.3 - 151.4 = 2.9 kcal/mol